## Geometry and vibrations (computed, isolated molecules, Å, at the energy minimum)

### O[C@H](/C(=C\[C@@H]1CN1)c1ccc[nH]1)c1ccccn1, C14H15N3O

Frequencies (harmonic, cm-1): 5, 34, 38, 62, 76, 94, 127, 164, 200, 222, 266, 286, 314, 354, 408, 435, 455, 515, 537, 566, 612, 633, 648, 656, 698, 704, 714, 735, 761, 778, 802, 816, 867, 876, 884, 898, 899, 909, 920, 948, 974, 982, 1016, 1019, 1029, 1051, 1066, 1078, 1101, 1122, 1126, 1131, 1136, 1152, 1170, 1204, 1236, 1256, 1270, 1282, 1287, 1295, 1308, 1329, 1351, 1367, 1420, 1449, 1453, 1464, 1474, 1499, 1513, 1516, 1600, 1620, 1647, 1694, 3055, 3128, 3132, 3155, 3182, 3193, 3209, 3215, 3224, 3243, 3256, 3274, 3511, 3591, 3646
Zero-point energy: 169.6 kcal/mol
Entropy at 298.15 K (vibrations below 60 cm^-1 counted as 60): 529.0 J/(mol K)
Rotational constants (GHz): 0.451, 0.417, 0.278

33
O[C@H](/C(=C\[C@@H]1CN1)c1ccc[nH]1)c1ccccn1 C14H15N3O
C -2.314 0.991 1.268
H 2.766 -1.017 2.592
C -1.529 1.023 0.130
C 1.465 0.337 -0.209
H 0.640 -3.465 -1.751
H -1.343 -4.632 -1.447
H -1.240 -2.446 -2.575
H 1.203 1.755 -1.922
H -1.527 -3.815 0.179
C -1.165 -3.758 -0.838
H -1.896 4.214 0.651
H 0.666 -0.737 -1.859
C -1.943 3.142 0.729
C -0.967 -0.065 -0.668
N 2.239 1.410 -0.359
H 0.980 -1.442 0.884
H -0.792 2.621 -0.989
N -1.308 2.341 -0.173
C 0.401 0.150 -1.280
H -3.147 2.667 2.492
C 3.422 0.791 1.626
H 4.206 1.014 2.334
H -2.628 0.099 1.783
O 0.382 1.279 -2.138
C -1.116 -2.436 -1.498
C 3.199 1.629 0.547
C -2.576 2.332 1.644
C 2.616 -0.336 1.767
H -2.618 -1.302 -0.368
C -1.625 -1.228 -0.798
N 0.122 -3.057 -0.982
C 1.620 -0.573 0.835
H 3.806 2.511 0.393

### OC(O)(C[C@H]1CO1)c1ccc(F)cc1, C10H11FO3

Frequencies (harmonic, cm-1): 36, 52, 78, 110, 168, 212, 222, 291, 337, 346, 368, 391, 414, 425, 449, 501, 512, 554, 580, 617, 643, 735, 769, 787, 835, 836, 855, 874, 921, 948, 969, 978, 988, 1035, 1051, 1095, 1109, 1121, 1160, 1167, 1174, 1188, 1235, 1264, 1271, 1292, 1318, 1319, 1331, 1363, 1436, 1446, 1467, 1472, 1533, 1552, 1644, 1659, 3061, 3115, 3118, 3176, 3198, 3210, 3216, 3218, 3227, 3742, 3815
Zero-point energy: 123.8 kcal/mol
Entropy at 298.15 K (vibrations below 60 cm^-1 counted as 60): 462.6 J/(mol K)
Rotational constants (GHz): 1.960, 0.317, 0.309

25
OC(O)(C[C@H]1CO1)c1ccc(F)cc1 C10H11FO3
H -1.755 2.816 0.205
C -0.702 -3.124 -0.705
H -1.429 0.499 1.049
C -0.887 2.538 0.787
H 2.332 -0.775 -0.228
O -0.986 0.980 -1.494
C 0.222 -0.892 -0.559
O 1.225 1.218 -0.845
H -1.848 -1.325 -0.901
C 1.669 -2.814 -0.324
H 2.644 -3.254 -0.172
C -0.867 -1.745 -0.732
F 0.737 -4.963 -0.474
H 0.123 3.032 2.678
H -0.629 0.773 -2.362
C 0.001 0.608 -0.550
C -0.451 3.435 1.854
C -0.538 1.078 0.803
H -1.533 -3.799 -0.843
C 0.568 -3.630 -0.500
H 0.222 0.874 1.556
O 0.228 3.435 0.592
H -1.011 4.338 2.057
H 1.178 2.133 -0.541
C 1.488 -1.435 -0.353

### CC(=O)N[C@H]1C[C@H](OC(C)=O)C(=O)O1, C8H11NO5

Frequencies (harmonic, cm-1): 44, 45, 51, 64, 88, 97, 125, 144, 179, 240, 290, 301, 378, 410, 458, 477, 499, 550, 589, 620, 630, 679, 690, 743, 750, 808, 886, 909, 954, 995, 1010, 1040, 1061, 1063, 1075, 1100, 1138, 1157, 1206, 1239, 1278, 1286, 1314, 1335, 1363, 1390, 1406, 1414, 1415, 1479, 1480, 1487, 1489, 1496, 1552, 1761, 1797, 1864, 3058, 3068, 3111, 3120, 3137, 3144, 3154, 3163, 3172, 3184, 3645
Zero-point energy: 123.4 kcal/mol
Entropy at 298.15 K (vibrations below 60 cm^-1 counted as 60): 500.7 J/(mol K)
Rotational constants (GHz): 1.781, 0.397, 0.391

25
CC(=O)N[C@H]1C[C@H](OC(C)=O)C(=O)O1 C8H11NO5
H 2.215 3.327 -3.115
H -2.582 -2.542 3.156
C 1.458 0.150 0.377
H -2.272 -3.727 1.865
H -1.038 -3.385 3.090
H -0.848 0.502 -1.583
H -0.098 1.361 1.166
O 2.537 0.464 0.777
C 1.282 2.141 -1.629
C 0.250 1.063 0.184
H -0.130 -1.679 -1.437
C 1.676 3.472 -2.186
O 1.130 -1.120 0.053
O 1.514 1.067 -2.126
C -0.773 0.206 -0.542
H -1.751 0.262 -0.077
N -0.973 -2.114 0.366
O 0.610 2.279 -0.468
C -1.245 -1.823 1.676
H 2.301 3.993 -1.464
C -1.832 -2.949 2.485
H 0.787 4.076 -2.355
H -0.992 -3.081 0.094
C -0.206 -1.221 -0.455
O -1.020 -0.724 2.148